## Enthalpies of isomers (computed, isolated molecules, 298.15 K, machine-learned potential, ±1.1 kJ/mol)

### C12H18FN3

isomer: ΔH relative to the lowest isomer listed (kJ/mol)
- CN(C)[C@H]1c2cccc(F)c2CC[C@@H]1NN: 0.0
- CN(C)[C@H]1c2cccc(F)c2CC[C@H]1NN: 4.6

### C14H13NO3

- O=[N+]([O-])c1ccc([C@@H]2C=C[C@H]([C@H]3CO3)C=C2)cc1: 0.0
- O=[N+]([O-])c1ccc([C@@H]2C=C[C@@H]([C@H]3CO3)C=C2)cc1: 0.1

### C12H20O

- C=C[C@H](COC)C[C@@H](C=C)C1CC1: 0.0
- C=C[C@H](COC)C[C@H](C=C)C1CC1: 4.6